**Enthalpies of homolysis, calculated (gas phase, 298.15 K, ±2 kJ/mol)**

**C#CCC(C=C)CCC=C**

bond: radicals formed; enthalpy of homolysis (kJ/mol)
- C-C: C#C[CH2] + C=C[CH]CCC=C; 269.2
- C-C: C#CCC([CH2])C=C + [CH2]C=C (allyl radical); 315.0
- C-C: C#CC[CH]C=C + [CH2]CC=C; 317.3
- C-H: C#CC[C](C=C)CCC=C + [H] (hydrogen atom); 354.0
- C-H: C#CCC(C=C)C[CH]C=C + [H] (hydrogen atom); 357.6
- C-H: C#C[CH]C(C=C)CCC=C + [H] (hydrogen atom); 372.6
- C-H: C#CCC([CH]CC=C)C=C + [H] (hydrogen atom); 415.8
- C-C: C#CC[CH]CCC=C + [CH]=C (vinyl radical); 419.2
- C-C: C#CCC(C=C)C[CH2] + [CH]=C (vinyl radical); 419.4
- C-H: C#CCC([C]=C)CCC=C + [H] (hydrogen atom); 449.7
- C-H: C#CCC(C=C)CC[C]=C + [H] (hydrogen atom); 450.2
- C-H: [CH]=CC(CC#C)CCC=C + [H] (hydrogen atom); 464.0
- C-H: [CH]=CCCC(C=C)CC#C + [H] (hydrogen atom); 466.6
- C-C: [C]#C + [CH2]C(C=C)CCC=C; 526.7
- C-H: [C]#CCC(C=C)CCC=C + [H] (hydrogen atom); 557.4

**COc1c(C#N)cc(SC)cc1C=O**

- C-O: [CH3] (methyl radical) + CSc1cc(C#N)c([O])c(C=O)c1; 246.7
- C-S: COc1c(C#N)cc([S])cc1C=O + [CH3] (methyl radical); 287.7
- C-S: COc1c(C#N)c[c]cc1C=O + C[S]; 365.9
- C-H: COc1c([C]=O)cc(SC)cc1C#N + [H] (hydrogen atom); 385.0
- C-H: [CH2]Sc1cc(C#N)c(OC)c(C=O)c1 + [H] (hydrogen atom); 397.1
- C-C: COc1[c]cc(SC)cc1C#N + [CH]=O (formyl radical); 402.1
- C-H: [CH2]Oc1c(C#N)cc(SC)cc1C=O + [H] (hydrogen atom); 411.2
- C-O: C[O] (methoxy radical) + CSc1cc(C#N)[c]c(C=O)c1; 423.4
- C-H: COc1c(C=O)[c]c(SC)cc1C#N + [H] (hydrogen atom); 478.5
- C-H: COc1c(C#N)[c]c(SC)cc1C=O + [H] (hydrogen atom); 480.5
- C-C: COc1[c]cc(SC)cc1C=O + [C]#N; 542.8